Electron affinities of radicals, calculated (isolated molecules, 298.15 K, ±0.5 kcal/mol)

radical: anion, electron affinity (kcal/mol)
N#Cc1ccc(C[NH])s1: N#Cc1ccc(C[NH-])s1, 36.0
N#Cc1ccc([NH])s1: N#Cc1ccc([NH-])s1, 55.0
N#Cc1ccc([O])s1: N#Cc1ccc([O-])s1, 67.0
[NH]C(=O)c1ccc(F)s1: [NH-]C(=O)c1ccc(F)s1, 75.7
[NH]Cc1ccc(Br)s1: [NH-]Cc1ccc(Br)s1, 33.1